Geometry (calculated, isolated molecules, Å, at the energy minimum)

33
C10H17N3O3
C 1.223 -1.159 -0.698
H -4.008 -1.641 -1.763
O 3.284 0.813 0.590
H -0.178 -0.189 2.180
H 0.888 -3.133 0.107
N 1.375 1.162 -1.436
C 0.801 -2.095 0.432
N -2.584 -1.595 -0.558
H 2.252 -1.364 -1.002
C 1.206 2.579 -1.122
H 1.410 3.151 -2.026
H -0.301 3.804 -0.560
C -1.595 -2.292 -0.167
C 2.131 0.543 0.829
C 1.100 0.310 -0.285
H 1.471 -1.985 1.287
H 1.806 0.421 1.877
H -0.841 -2.423 1.778
H -2.693 -0.265 0.987
H 0.179 2.332 1.342
C -0.797 -0.342 1.292
H 0.586 -1.299 -1.574
C -0.338 0.591 0.171
N -0.168 2.814 -0.714
C -0.638 -1.816 0.890
H -1.505 2.286 0.804
O -3.326 -2.276 -1.530
H 2.340 1.015 -1.715
H -1.435 -3.281 -0.595
C -0.484 2.069 0.499
H 1.916 2.902 -0.341
O -2.110 -0.041 1.723
H -0.965 0.404 -0.703

Structure: O=C[C@@]12CC[C@H](/C=N/O)[C@H](O)[C@H]1CNCN2

15
C4H8N2O
C 0.584 2.032 -1.969
O 1.415 -0.366 -0.719
H 0.383 -0.973 2.920
C -0.514 -1.259 1.106
H -1.424 -1.571 1.618
H -0.011 -2.161 0.745
H 0.390 2.726 -2.778
H -1.433 0.494 0.251
C 0.288 0.038 -0.890
H 1.229 -0.385 1.665
N 0.295 -0.481 2.041
C -0.903 -0.400 -0.081
H -1.574 -0.932 -0.759
H 1.312 2.313 -1.208
N -0.038 0.926 -1.942

Structure: C=NC(=O)CCN

19
C9H7NO2
H 1.267 3.093 2.129
C -1.309 -1.524 -1.518
H -2.332 -1.869 -1.529
O 1.106 0.202 0.616
H -0.839 -2.273 -3.472
N 0.803 -1.350 -2.649
C 1.345 2.013 2.096
C 1.277 -0.695 -1.589
H 2.380 1.695 2.185
C -0.471 -1.748 -2.601
C -2.301 -0.366 1.714
H 0.788 1.580 2.925
O 0.056 2.123 0.062
C -0.813 -0.844 -0.405
C 0.751 1.512 0.818
H -2.912 -0.170 2.559
C -1.619 -0.586 0.743
C 0.515 -0.425 -0.464
H 2.308 -0.368 -1.621

Structure: C#Cc1ccncc1OC(C)=O

16
C3H9NOSSi
H -2.365 -2.464 -1.428
H 2.155 0.511 1.001
H 2.384 2.008 0.036
O -0.224 3.027 0.164
H -2.766 -0.633 0.093
H 2.035 2.115 1.784
H 0.326 1.459 -1.858
Si -1.983 -1.861 -0.140
H 0.419 -2.325 -0.365
H -2.216 -2.823 0.954
S 0.086 1.631 0.546
C -0.148 -1.415 -0.168
N 0.086 -0.491 -1.262
C 0.202 0.746 -1.043
C 1.857 1.551 0.871
H 0.151 -1.036 0.814

Structure: C[S@@](=O)/C=N\C[SiH3]

29
C12H14N2O
O -3.035 -0.150 -0.974
C 5.020 -2.268 -0.118
H -3.925 2.657 0.603
C -0.718 1.752 -0.274
C -3.164 1.897 0.411
H 3.758 -1.341 -1.604
N 2.962 -1.864 1.621
H -1.932 -0.534 0.750
H 0.079 2.316 -0.760
C 4.119 -2.438 1.943
N 5.165 -2.666 1.148
C -3.873 0.694 -0.203
H -0.480 1.733 0.793
H -4.369 0.111 0.581
C 3.866 -1.659 -0.579
H -1.658 -1.591 -0.637
H -0.735 0.341 -1.898
H -1.902 3.518 -0.209
C 1.609 -0.849 -0.049
C 0.590 -0.319 -0.427
H -2.350 2.441 -1.518
H 5.858 -2.445 -0.779
H -2.743 1.637 1.384
C 2.837 -1.471 0.344
C -2.052 2.469 -0.468
H -4.635 1.029 -0.905
H 4.220 -2.755 2.972
C -1.844 -0.559 -0.341
C -0.671 0.314 -0.807

Structure: C(#C[C@@H]1CCCCOC1)c1ccncn1